**Bonds broken and formed (computed, isolated molecules, 298.15 K, bond dissociation enthalpies in kJ/mol, ±2 kJ/mol)**

C#CCC=CCCN + methane, C -> propyne, C#CC + CC=CCCN; broken C-C in C#CCC=CCCN 462, C-H in methane, C 438; formed C-C in propyne, C#CC 528, C-H in CC=CCCN 365; ΔH 900 - 893 = 7 kJ/mol

C#CCC=CS(C)(=O)=O + chlorine, ClCl -> CS(=O)(=O)C=CCl + chloromethylacetylene, C#CCCl; broken C-C in C#CCC=CS(C)(=O)=O 380, Cl-Cl in chlorine, ClCl 242; formed C-Cl in CS(=O)(=O)C=CCl 393, C-Cl in chloromethylacetylene, C#CCCl 291; ΔH 622 - 684 = -62 kJ/mol